Computed geometry (gas phase, Å, at the energy minimum)

COc1ccc([C@@H]2CCC=C2[SiH3])cc1, C12H16OSi:

Rotational constants (GHz): 1.198, 0.322, 0.294

30
COc1ccc([C@@H]2CCC=C2[SiH3])cc1 C12H16OSi
C -2.1892 -3.8196 -2.2555
O -2.4627 -2.4583 -1.9944
C -1.5556 -1.7864 -1.2348
C -1.8290 -0.4337 -1.0174
C -0.9640 0.3370 -0.2633
C 0.1915 -0.2136 0.3044
C 1.1145 0.6167 1.1670
C 0.4814 1.0484 2.5160
C 0.0415 2.5096 2.3284
C 0.8689 2.9594 1.1552
C 1.4685 1.9453 0.5141
Si 2.5041 2.1185 -1.0121
C 0.4478 -1.5579 0.0748
C -0.4098 -2.3522 -0.6891
H -2.1623 -4.4021 -1.3327
H -1.2418 -3.9369 -2.7845
H -3.0002 -4.1736 -2.8830
H -2.7213 -0.0106 -1.4561
H -1.1805 1.3879 -0.1202
H 2.0133 0.0223 1.3468
H 1.2431 1.0014 3.2940
H -0.3354 0.3903 2.8062
H -1.0234 2.5947 2.0954
H 0.2166 3.1127 3.2194
H 0.9375 3.9971 0.8533
H 1.8764 1.4360 -2.1612
H 3.8362 1.5143 -0.7973
H 2.6646 3.5528 -1.3237
H 1.3381 -2.0075 0.4965
H -0.1688 -3.3920 -0.8464

O=CCOCc1cccs1, C7H8O2S:

Rotational constants (GHz): 2.421, 0.712, 0.635

18
O=CCOCc1cccs1 C7H8O2S
O 2.0487 2.0539 1.2789
C 1.8265 2.0188 0.0953
C 0.4603 1.9012 -0.5309
O -0.6128 1.8976 0.3620
C -0.6975 0.7335 1.1820
C -0.7802 -0.5350 0.3965
C 0.1085 -1.5749 0.4020
C -0.2595 -2.6264 -0.4821
C -1.4194 -2.3551 -1.1490
S -2.0686 -0.8347 -0.7035
H 2.6507 2.0661 -0.6426
H 0.3270 2.7619 -1.1897
H 0.4735 1.0087 -1.1725
H 0.1606 0.6750 1.8517
H -1.5943 0.8883 1.7773
H 0.9914 -1.5804 1.0243
H 0.3080 -3.5332 -0.6202
H -1.9231 -2.9654 -1.8793